Calculated positions (Å), molecules relaxed and distorted. Atoms in the order of the SMILES, hydrogens last

**OB(O)[C@@H](O)[C@@H](O)Cc1ccncc1**

0.501 eV higher:
atom	x (Å)	y (Å)	z (Å)
O1	2.834	1.184	-2.901
B2	1.661	0.536	-2.524
O3	0.507	0.928	-3.114
C4	1.668	-0.598	-1.414
O5	3.073	-0.717	-1.051
C6	0.857	-0.301	-0.185
O7	1.299	0.965	0.351
C8	-0.624	-0.205	-0.405
C9	-1.407	-0.129	0.854
C10	-1.607	1.097	1.476
C11	-2.306	1.163	2.711
N12	-2.804	0.043	3.240
C13	-2.679	-1.107	2.626
C14	-1.955	-1.303	1.463
H15	3.536	0.794	-2.388
H16	0.596	1.590	-3.760
H17	1.328	-1.555	-1.881
H18	3.185	-1.551	-0.502
H19	1.079	-1.090	0.582
H20	2.192	0.894	0.504
H21	-0.842	0.624	-1.070
H22	-0.936	-1.090	-0.988
H23	-1.188	2.030	1.079
H24	-2.434	2.086	3.147
H25	-3.122	-1.957	3.146
H26	-1.886	-2.248	0.969

Relaxed:
atom	x (Å)	y (Å)	z (Å)
O1	2.811	1.174	-2.879
B2	1.663	0.556	-2.513
O3	0.486	0.896	-3.100
C4	1.688	-0.604	-1.421
O5	3.071	-0.736	-1.034
C6	0.865	-0.304	-0.174
O7	1.271	0.938	0.378
C8	-0.632	-0.231	-0.435
C9	-1.417	-0.124	0.841
C10	-1.602	1.099	1.479
C11	-2.311	1.139	2.673
N12	-2.840	0.065	3.266
C13	-2.659	-1.104	2.648
C14	-1.965	-1.248	1.452
H15	3.557	0.800	-2.398
H16	0.601	1.597	-3.746
H17	1.334	-1.542	-1.864
H18	3.181	-1.550	-0.538
H19	1.051	-1.107	0.555
H20	2.224	0.895	0.494
H21	-0.829	0.625	-1.078
H22	-0.935	-1.128	-0.979
H23	-1.191	2.005	1.058
H24	-2.462	2.082	3.182
H25	-3.093	-1.970	3.132
H26	-1.864	-2.227	1.002

**CS[C@@H]1C=CCC[C@H]1C(F)F**

Relaxed:
atom	x (Å)	y (Å)	z (Å)
C1	0.218	-1.543	2.351
S2	0.937	0.107	2.296
C3	0.191	0.762	0.766
C4	-1.307	0.700	0.837
C5	-2.079	0.279	-0.166
C6	-1.538	-0.107	-1.511
C7	-0.127	0.431	-1.708
C8	0.736	0.088	-0.497
C9	2.183	0.457	-0.717
F10	2.685	-0.234	-1.777
F11	2.293	1.782	-1.024
H12	0.564	-1.991	3.279
H13	0.554	-2.161	1.520
H14	-0.868	-1.495	2.360
H15	0.510	1.809	0.779
H16	-1.749	1.004	1.778
H17	-3.152	0.236	-0.019
H18	-1.546	-1.197	-1.615
H19	-2.198	0.274	-2.292
H20	-0.164	1.515	-1.824
H21	0.320	0.018	-2.611
H22	0.717	-0.996	-0.353
H23	2.817	0.263	0.146

3.974 eV higher:
atom	x (Å)	y (Å)	z (Å)
C1	0.312	-1.522	2.360
S2	0.868	0.051	2.255
C3	0.266	0.728	0.729
C4	-1.292	0.787	0.839
C5	-2.081	0.402	-0.161
C6	-1.516	-0.085	-1.446
C7	-0.042	0.373	-1.693
C8	0.806	0.165	-0.451
C9	2.206	0.451	-0.839
F10	2.637	-0.215	-1.737
F11	2.362	1.875	-0.930
H12	0.562	-2.044	3.338
H13	0.464	-2.066	1.625
H14	-0.903	-1.560	2.394
H15	0.427	1.744	0.729
H16	-1.794	0.934	1.879
H17	-3.137	0.333	0.043
H18	-1.503	-1.196	-1.480
H19	-2.339	0.267	-2.221
H20	-0.231	1.406	-1.858
H21	0.353	0.144	-2.616
H22	0.588	-1.053	-0.466
H23	2.751	0.280	0.018

**C#CC[C@H]1C=C[C@@H](c2ccc([N+](=O)[O-])cc2)C=C1**

2.382 eV higher:
atom	x (Å)	y (Å)	z (Å)
C1	-3.194	-0.936	-0.484
C2	-2.789	-1.666	0.426
C3	-2.342	-2.566	1.486
C4	-0.828	-2.439	1.967
C5	0.128	-2.589	0.799
C6	1.065	-1.762	0.415
C7	1.205	-0.379	0.881
C8	1.246	0.652	-0.195
C9	0.144	0.650	-1.033
C10	0.080	1.674	-2.015
C11	1.071	2.599	-2.074
N12	0.892	3.682	-3.148
O13	1.840	4.495	-3.229
O14	-0.100	3.635	-3.881
C15	2.100	2.604	-1.265
C16	2.216	1.590	-0.377
C17	0.262	-0.105	2.007
C18	-0.740	-0.855	2.500
H19	-3.549	-0.362	-1.199
H20	-2.450	-3.631	1.211
H21	-2.938	-2.435	2.434
H22	-0.665	-3.076	2.667
H23	-0.028	-3.595	0.356
H24	1.699	-2.059	-0.414
H25	2.291	-0.344	1.364
H26	-0.643	-0.040	-0.982
H27	-0.785	1.694	-2.706
H28	2.874	3.319	-1.370
H29	3.105	1.539	0.325
H30	0.367	0.886	2.360
H31	-1.354	-0.530	3.164

Relaxed:
atom	x (Å)	y (Å)	z (Å)
C1	-3.190	-0.943	-0.427
C2	-2.799	-1.671	0.450
C3	-2.327	-2.546	1.522
C4	-0.860	-2.286	1.924
C5	0.081	-2.608	0.803
C6	1.022	-1.778	0.358
C7	1.254	-0.401	0.911
C8	1.197	0.649	-0.184
C9	0.102	0.692	-1.050
C10	0.016	1.667	-2.031
C11	1.038	2.603	-2.130
N12	0.947	3.645	-3.159
O13	1.844	4.473	-3.210
O14	-0.023	3.624	-3.904
C15	2.137	2.588	-1.289
C16	2.208	1.599	-0.316
C17	0.270	-0.059	1.996
C18	-0.670	-0.892	2.436
H19	-3.547	-0.303	-1.195
H20	-2.432	-3.586	1.208
H21	-2.966	-2.411	2.396
H22	-0.662	-2.985	2.746
H23	-0.025	-3.585	0.346
H24	1.665	-2.086	-0.456
H25	2.265	-0.361	1.332
H26	-0.687	-0.040	-0.944
H27	-0.818	1.719	-2.712
H28	2.907	3.334	-1.401
H29	3.060	1.570	0.351
H30	0.343	0.938	2.415
H31	-1.350	-0.562	3.213

**ClCCO/C=C/C1CC1**

Relaxed:
atom	x (Å)	y (Å)	z (Å)
Cl1	3.189	2.634	-2.509
C2	1.598	1.858	-2.700
C3	1.154	1.304	-1.368
O4	-0.104	0.700	-1.595
C5	-0.689	0.118	-0.516
C6	-0.216	0.054	0.731
C7	-0.946	-0.631	1.824
C8	-0.535	-2.018	2.245
C9	-1.851	-1.798	1.550
H10	0.905	2.609	-3.063
H11	1.702	1.068	-3.437
H12	1.069	2.105	-0.630
H13	1.872	0.567	-1.000
H14	-1.639	-0.318	-0.791
H15	0.731	0.511	0.987
H16	-1.257	0.013	2.637
H17	0.250	-2.487	1.673
H18	-0.546	-2.257	3.298
H19	-1.936	-2.147	0.533
H20	-2.754	-1.882	2.135

2.666 eV higher:
atom	x (Å)	y (Å)	z (Å)
Cl1	3.193	2.697	-2.554
C2	1.592	1.880	-2.718
C3	1.189	1.416	-1.310
O4	-0.186	0.738	-1.639
C5	-0.787	0.157	-0.479
C6	-0.188	0.040	0.660
C7	-0.851	-0.769	1.835
C8	-0.522	-2.040	2.273
C9	-1.689	-1.869	1.465
H10	0.788	2.537	-3.054
H11	1.690	1.057	-3.572
H12	1.170	2.236	-0.625
H13	1.893	0.611	-1.012
H14	-1.652	-0.355	-0.888
H15	0.759	0.443	1.044
H16	-1.312	-0.031	2.593
H17	0.215	-2.501	1.721
H18	-0.550	-2.183	3.426
H19	-2.062	-2.142	0.521
H20	-2.800	-1.814	2.083

**C1=C[C@@H](c2ccccc2)CC1**

2.892 eV higher:
atom	x (Å)	y (Å)	z (Å)
C1	-0.850	1.456	-2.385
C2	-0.505	0.251	-1.930
C3	-0.902	0.055	-0.485
C4	0.125	-0.649	0.363
C5	-0.243	-1.678	1.227
C6	0.796	-2.076	1.825
C7	2.037	-1.931	1.963
C8	2.418	-0.906	1.101
C9	1.468	-0.271	0.309
C10	-1.192	1.506	-0.037
C11	-1.538	2.273	-1.323
H12	-0.711	1.798	-3.400
H13	-0.040	-0.532	-2.514
H14	-1.824	-0.535	-0.451
H15	-1.280	-1.984	1.274
H16	0.399	-3.112	2.687
H17	2.775	-2.425	2.577
H18	3.453	-0.603	1.044
H19	1.770	0.521	-0.365
H20	-0.278	1.918	0.394
H21	-1.970	1.558	0.723
H22	-1.201	3.310	-1.294
H23	-2.616	2.293	-1.503

Relaxed:
atom	x (Å)	y (Å)	z (Å)
C1	-0.850	1.456	-2.385
C2	-0.505	0.251	-1.930
C3	-0.902	0.055	-0.485
C4	0.125	-0.649	0.363
C5	-0.243	-1.678	1.227
C6	0.704	-2.315	2.024
C7	2.037	-1.931	1.963
C8	2.418	-0.906	1.101
C9	1.468	-0.271	0.309
C10	-1.192	1.506	-0.037
C11	-1.538	2.273	-1.323
H12	-0.711	1.798	-3.400
H13	-0.040	-0.532	-2.514
H14	-1.824	-0.535	-0.451
H15	-1.280	-1.984	1.274
H16	0.399	-3.112	2.687
H17	2.775	-2.425	2.577
H18	3.453	-0.603	1.044
H19	1.770	0.521	-0.365
H20	-0.278	1.918	0.394
H21	-1.970	1.558	0.723
H22	-1.201	3.310	-1.294
H23	-2.616	2.293	-1.503

**C(=C/C1CC1)/C=C/C1CC1**

Relaxed:
atom	x (Å)	y (Å)	z (Å)
C1	-1.472	-0.191	-0.507
C2	-1.964	-0.448	0.717
C3	-1.193	-0.683	1.948
C4	-1.772	-1.606	2.993
C5	-1.735	-0.132	3.247
C6	-0.067	-0.094	-0.857
C7	0.362	0.176	-2.100
C8	1.774	0.329	-2.508
C9	2.854	0.626	-1.510
C10	2.414	1.698	-2.469
H11	-2.177	-0.033	-1.315
H12	-3.043	-0.484	0.835
H13	-0.118	-0.695	1.856
H14	-1.086	-2.236	3.538
H15	-2.729	-2.056	2.772
H16	-1.023	0.245	3.965
H17	-2.665	0.413	3.194
H18	0.667	-0.248	-0.075
H19	-0.378	0.312	-2.883
H20	2.070	-0.280	-3.354
H21	3.820	0.173	-1.665
H22	2.569	0.744	-0.476
H23	3.081	1.969	-3.274
H24	1.816	2.503	-2.071

1.245 eV higher:
atom	x (Å)	y (Å)	z (Å)
C1	-1.472	-0.191	-0.507
C2	-1.964	-0.448	0.717
C3	-1.408	-0.680	1.967
C4	-1.772	-1.606	2.993
C5	-1.735	-0.132	3.247
C6	-0.067	-0.094	-0.857
C7	0.362	0.176	-2.100
C8	1.774	0.329	-2.508
C9	2.854	0.626	-1.510
C10	2.414	1.698	-2.469
H11	-2.177	-0.033	-1.315
H12	-3.043	-0.484	0.835
H13	-0.118	-0.695	1.856
H14	-1.086	-2.236	3.538
H15	-2.729	-2.056	2.772
H16	-1.023	0.245	3.965
H17	-2.665	0.413	3.194
H18	0.667	-0.248	-0.075
H19	-0.378	0.312	-2.883
H20	2.070	-0.280	-3.354
H21	3.820	0.173	-1.665
H22	2.569	0.744	-0.476
H23	3.081	1.969	-3.274
H24	1.816	2.503	-2.071